**Conformers, computed (gas phase, atoms numbered as in the SMILES, hydrogens last, machine-learned potential, ±0.4 kJ/mol)**

N#C/C=C/C=C\CC(=O)O

conformer,shape,relative energy (kJ/mol)
1,C3-C4-C5-C6 179°; C5-C6-C7-C8 148°; C6-C7-C8-O9 8°; C7-C8-O10-H17 -179°,0.0
2,C3-C4-C5-C6 -179°; C5-C6-C7-C8 -87°; C6-C7-C8-O9 101°; C7-C8-O10-H17 177°,2.5
3,C3-C4-C5-C6 40°; C5-C6-C7-C8 -101°; C6-C7-C8-O9 95°; C7-C8-O10-H17 177°,7.9
4,C3-C4-C5-C6 -35°; C5-C6-C7-C8 -148°; C6-C7-C8-O9 -8°; C7-C8-O10-H17 179°,11.7

N#C[C@H]1C[C@H]2CCCCC[C@H]2[C@H]1CCONC1CCCCC1

conformer,shape,relative energy (kJ/mol)
1,C11-C12-C13-C14 -180°; C12-C13-C14-O15 56°; C13-C14-O15-N16 178°; C14-O15-N16-C17 -127°; O15-N16-C17-C18 -166°; N16 on C17 equatorial,0.0
2,C11-C12-C13-C14 -167°; C12-C13-C14-O15 -72°; C13-C14-O15-N16 172°; C14-O15-N16-C17 -128°; O15-N16-C17-C18 -58°; N16 on C17 equatorial,2.2
3,C11-C12-C13-C14 -172°; C12-C13-C14-O15 175°; C13-C14-O15-N16 72°; C14-O15-N16-C17 -141°; O15-N16-C17-C18 73°; N16 on C17 equatorial,8.6
4,C11-C12-C13-C14 -65°; C12-C13-C14-O15 174°; C13-C14-O15-N16 -71°; C14-O15-N16-C17 -126°; O15-N16-C17-C18 73°; N16 on C17 equatorial,9.0
5,C11-C12-C13-C14 -176°; C12-C13-C14-O15 -80°; C13-C14-O15-N16 179°; C14-O15-N16-C17 -164°; O15-N16-C17-C18 -54°; N16 on C17 equatorial,13.8

N#C[C@H]1C[C@H]2CCCCC[C@@H]2[C@H]1CCONC1CCCCC1

conformer,shape,relative energy (kJ/mol)
1,C11-C12-C13-C14 -170°; C12-C13-C14-O15 -65°; C13-C14-O15-N16 179°; C14-O15-N16-C17 -128°; O15-N16-C17-C18 -165°; N16 on C17 equatorial,0.0
2,C11-C12-C13-C14 177°; C12-C13-C14-O15 176°; C13-C14-O15-N16 172°; C14-O15-N16-C17 -123°; O15-N16-C17-C18 -166°; N16 on C17 equatorial,3.1
3,C11-C12-C13-C14 -177°; C12-C13-C14-O15 64°; C13-C14-O15-N16 -170°; C14-O15-N16-C17 138°; O15-N16-C17-C18 170°; N16 on C17 axial,5.4
4,C11-C12-C13-C14 176°; C12-C13-C14-O15 66°; C13-C14-O15-N16 -85°; C14-O15-N16-C17 -122°; O15-N16-C17-C18 72°; N16 on C17 axial,6.3
5,C11-C12-C13-C14 -167°; C12-C13-C14-O15 -59°; C13-C14-O15-N16 -170°; C14-O15-N16-C17 123°; O15-N16-C17-C18 54°; N16 on C17 axial,11.4

CC(=O)c1nc(C=O)co1

conformer,shape,relative energy (kJ/mol)
1,C1-C2-C4-N5 1°; N5-C6-C7-O8 -180°,0.0
2,C1-C2-C4-N5 1°; N5-C6-C7-O8 0°,8.2
3,C1-C2-C4-N5 -180°; N5-C6-C7-O8 179°,10.0
4,C1-C2-C4-N5 -180°; N5-C6-C7-O8 0°,22.2

C1C[C@H]2CS[C@H]3SCS[C@]23OCS1

conformer,shape,relative energy (kJ/mol)
1,differs in other angles,0.0
2,differs in other angles,0.6
3,differs in other angles,16.2

C1C[C@H]2CS[C@@H]3SCS[C@]23OCS1

conformer,shape,relative energy (kJ/mol)
1,differs in other angles,0.0
2,differs in other angles,6.5
3,differs in other angles,9.1
4,differs in other angles,21.8